Geometry and vibrations (calculated, gas phase, Å, at the energy minimum):

CO/C(CC1CC1)=N/CCO, C8H15NO2

26
CO/C(CC1CC1)=N/CCO C8H15NO2
C -2.22 -2.09 -0.44
O -1.75 -1.11 0.49
C -0.42 -0.89 0.48
C -0.07 0.21 1.45
C 0.05 1.54 0.73
C -0.32 2.80 1.46
C -1.20 2.28 0.36
N 0.34 -1.55 -0.30
C 1.76 -1.29 -0.32
C 2.16 -0.94 -1.74
O 1.52 0.24 -2.19
H -3.29 -2.15 -0.28
H -2.00 -1.78 -1.46
H -1.75 -3.05 -0.26
H 0.85 -0.03 1.97
H -0.87 0.27 2.18
H 0.87 1.61 0.03
H -0.67 2.70 2.48
H 0.27 3.69 1.27
H -2.14 1.83 0.65
H -1.21 2.82 -0.57
H 2.08 -0.48 0.35
H 2.29 -2.20 -0.03
H 1.93 -1.78 -2.40
H 3.23 -0.74 -1.79
H 0.57 0.08 -2.11

Frequencies (harmonic, cm-1): 41, 60, 75, 89, 116, 169, 191, 220, 264, 299, 324, 355, 390, 408, 475, 533, 609, 693, 782, 810, 829, 857, 896, 906, 931, 960, 1003, 1050, 1056, 1078, 1089, 1101, 1129, 1148, 1159, 1184, 1205, 1220, 1230, 1232, 1253, 1269, 1306, 1353, 1381, 1391, 1427, 1427, 1475, 1477, 1490, 1491, 1501, 1508, 1510, 1520, 1729, 3023, 3030, 3054, 3062, 3075, 3112, 3113, 3132, 3144, 3149, 3166, 3172, 3230, 3243, 3809
Zero-point energy: 599 kJ/mol
Entropy at 298.15 K (vibrations below 60 cm^-1 counted as 60): 460.0 J/(mol K)
Rotational constants (GHz): 1.156, 0.876, 0.612

CO/C(CC1CC1)=N\CCO, C8H15NO2

26
CO/C(CC1CC1)=N\CCO C8H15NO2
C -1.53 -1.84 -1.36
O -0.30 -1.48 -0.73
C -0.31 -0.61 0.31
C -1.57 0.12 0.65
C -1.79 1.36 -0.20
C -0.71 2.39 -0.34
C -1.11 1.56 -1.53
N 0.77 -0.38 0.94
C 1.98 -1.07 0.52
C 3.07 -0.73 1.51
O 3.23 0.67 1.62
H -2.16 -2.40 -0.68
H -1.26 -2.47 -2.20
H -2.06 -0.96 -1.72
H -2.43 -0.54 0.57
H -1.49 0.42 1.70
H -2.80 1.75 -0.14
H -0.99 3.43 -0.32
H 0.24 2.16 0.12
H -0.40 0.81 -1.85
H -1.66 2.04 -2.32
H 2.26 -0.74 -0.48
H 1.82 -2.16 0.48
H 2.83 -1.17 2.48
H 4.03 -1.14 1.18
H 2.34 1.01 1.76

Frequencies (harmonic, cm-1): 32, 69, 76, 112, 138, 150, 171, 224, 238, 286, 316, 387, 436, 445, 491, 516, 612, 730, 779, 794, 816, 831, 867, 894, 919, 997, 1018, 1057, 1072, 1090, 1102, 1111, 1117, 1139, 1144, 1181, 1184, 1209, 1231, 1234, 1249, 1265, 1302, 1358, 1380, 1388, 1412, 1442, 1472, 1474, 1485, 1496, 1514, 1516, 1518, 1523, 1733, 3011, 3022, 3043, 3069, 3070, 3104, 3120, 3123, 3142, 3148, 3159, 3164, 3229, 3244, 3783
Zero-point energy: 599 kJ/mol
Entropy at 298.15 K (vibrations below 60 cm^-1 counted as 60): 456.8 J/(mol K)
Rotational constants (GHz): 1.507, 0.717, 0.556

CO/C(CC1CC1)=N\CCc1ccccc1, C14H19NO

35
CO/C(CC1CC1)=N\CCc1ccccc1 C14H19NO
C -2.21 1.11 -0.68
O -1.79 -0.24 -0.84
C -0.52 -0.49 -1.26
C 0.15 0.57 -2.09
C 1.56 0.23 -2.47
C 2.48 1.34 -2.90
C 2.68 0.65 -1.57
N 0.05 -1.59 -1.01
C -0.62 -2.54 -0.14
C -0.03 -2.43 1.27
C -0.26 -1.07 1.88
C 0.71 -0.08 1.76
C 0.49 1.20 2.27
C -0.71 1.49 2.91
C -1.68 0.51 3.04
C -1.46 -0.76 2.52
H -1.57 1.63 0.03
H -2.23 1.64 -1.64
H -3.22 1.06 -0.28
H 0.15 1.51 -1.54
H -0.46 0.74 -2.98
H 1.68 -0.72 -2.97
H 3.19 1.15 -3.68
H 2.08 2.35 -2.88
H 3.53 -0.01 -1.47
H 2.41 1.20 -0.68
H -0.42 -3.54 -0.52
H -1.70 -2.39 -0.10
H -0.49 -3.20 1.90
H 1.03 -2.64 1.22
H 1.64 -0.30 1.25
H 1.25 1.96 2.18
H -0.88 2.48 3.32
H -2.62 0.72 3.54
H -2.22 -1.53 2.62

Frequencies (harmonic, cm-1): 28, 49, 60, 68, 78, 78, 110, 129, 160, 220, 247, 276, 314, 335, 359, 394, 412, 436, 492, 500, 568, 624, 628, 633, 711, 765, 773, 782, 801, 820, 853, 860, 896, 911, 932, 967, 976, 986, 1002, 1015, 1019, 1046, 1049, 1051, 1071, 1078, 1106, 1127, 1133, 1152, 1170, 1179, 1182, 1197, 1201, 1217, 1231, 1233, 1247, 1270, 1285, 1332, 1356, 1359, 1367, 1381, 1440, 1468, 1477, 1484, 1485, 1489, 1509, 1513, 1514, 1521, 1532, 1630, 1652, 1736, 3018, 3034, 3042, 3046, 3060, 3090, 3101, 3111, 3138, 3143, 3153, 3166, 3172, 3184, 3190, 3194, 3202, 3225, 3239
Zero-point energy: 797 kJ/mol
Entropy at 298.15 K (vibrations below 60 cm^-1 counted as 60): 532.9 J/(mol K)
Rotational constants (GHz): 0.758, 0.393, 0.367

CO/C(CC1CC1)=N/CF, C7H12FNO

22
CO/C(CC1CC1)=N/CF C7H12FNO
C -0.58 2.29 -2.02
O 0.24 1.26 -1.46
C -0.41 0.22 -0.90
C 0.59 -0.77 -0.37
C 1.46 -0.16 0.70
C 2.07 -1.06 1.74
C 0.97 -0.11 2.12
N -1.68 0.20 -0.89
C -2.32 -0.94 -0.32
F -2.08 -1.03 1.05
H 0.11 3.02 -2.43
H -1.22 1.88 -2.80
H -1.21 2.73 -1.25
H 1.20 -1.10 -1.20
H 0.06 -1.63 0.04
H 2.07 0.67 0.37
H 1.82 -2.11 1.69
H 3.07 -0.85 2.08
H 1.23 0.75 2.71
H -0.01 -0.53 2.31
H -3.40 -0.83 -0.43
H -1.99 -1.88 -0.76

Frequencies (harmonic, cm-1): 52, 70, 86, 118, 147, 188, 214, 237, 302, 336, 378, 427, 558, 641, 711, 779, 815, 826, 855, 904, 969, 1005, 1017, 1048, 1061, 1083, 1134, 1136, 1144, 1169, 1185, 1204, 1229, 1236, 1271, 1278, 1326, 1360, 1423, 1425, 1474, 1480, 1484, 1491, 1508, 1522, 1545, 1712, 3040, 3050, 3061, 3124, 3134, 3142, 3144, 3154, 3172, 3185, 3232, 3249
Zero-point energy: 492 kJ/mol
Entropy at 298.15 K (vibrations below 60 cm^-1 counted as 60): 430.5 J/(mol K)
Rotational constants (GHz): 1.544, 1.066, 0.717